Calculated deprotonation enthalpies (isolated molecules, 298.15 K, ±0.5 kcal/mol)

**CC(N)[N+](=O)[O-]**

ion formed,atom,deprotonation enthalpy (kcal/mol)
C[C-](N)[N+](=O)[O-],C,357.6

**CC(N)[SiH3]**

ion formed,atom,deprotonation enthalpy (kcal/mol)
CC([NH-])[SiH3],N,386.7

**CC(N)[Si](C)(C)C**

ion formed,atom,deprotonation enthalpy (kcal/mol)
CC([NH-])[Si](C)(C)C,N,390.1

**CC(N)c1ccc(C#N)cc1**

ion formed,atom,deprotonation enthalpy (kcal/mol)
CC([NH-])c1ccc(C#N)cc1,N,379.1

**CC(N)c1ccc(Cl)cc1**

ion formed,atom,deprotonation enthalpy (kcal/mol)
CC([NH-])c1ccc(Cl)cc1,N,384.3

**CC(N)c1ccc(N)cc1**

ion formed,atom,deprotonation enthalpy (kcal/mol)
CC(N)c1ccc([NH-])cc1,N,365.7
CC([NH-])c1ccc(N)cc1,N,390.6

**CC(N)c1ccc([N+](=O)[O-])cc1**

ion formed,atom,deprotonation enthalpy (kcal/mol)
CC([NH-])c1ccc([N+](=O)[O-])cc1,N,375.2

**CC(N)c1cccs1**

ion formed,atom,deprotonation enthalpy (kcal/mol)
CC([NH-])c1cccs1,N,386.3